Calculated reaction enthalpies from bond strengths (isolated molecules, 298.15 K, bond dissociation enthalpies in kcal/mol, from a machine-learned potential, ±0.5 kcal/mol)

CC(=O)NCC=S + ClCl (chlorine) -> Cl (hydrogen chloride) + O=C(CCl)NCC=S
Broken: H-C in CC(=O)NCC=S 98.5, Cl-Cl in ClCl (chlorine) 57.8
Formed: H-Cl in Cl (hydrogen chloride) 103.0, C-Cl in O=C(CCl)NCC=S 79.7
ΔH = 156.3 - 182.7 = -26.4 kcal/mol

CC(=O)OC(=S)CS + C (methane) -> COC(C)=O (methyl acetate) + S=CCS
Broken: O-C in CC(=O)OC(=S)CS 85.3, C-H in C (methane) 104.7
Formed: O-C in COC(C)=O (methyl acetate) 87.2, C-H in S=CCS 93.5
ΔH = 190.0 - 180.7 = 9.3 kcal/mol